Calculated reaction enthalpies from bond strengths (gas phase, 298.15 K, bond dissociation enthalpies in kJ/mol, from a machine-learned potential, ±2 kJ/mol)

CC(C)(Br)CC1CC1 + hydrogen, [H][H] → CC(C)(C)Br + cyclopropane, C1CC1: ΔH -33.5 kJ/mol
  broken: C-C in CC(C)(Br)CC1CC1 403.4, H-H in hydrogen, [H][H] 435.4
  formed: C-H in CC(C)(C)Br 417.6, C-H in cyclopropane, C1CC1 454.7

C=CCC(O)C#N + hydrogen fluoride, F → N#CC(O)CC=CF + hydrogen, [H][H]: ΔH 86.1 kJ/mol
  broken: C-H in C=CCC(O)C#N 466.0, F-H in hydrogen fluoride, F 570.3
  formed: C-F in N#CC(O)CC=CF 514.8, H-H in hydrogen, [H][H] 435.4

CC(C)CC(N)CCO + water, O → ethylene glycol, OCCO + CC(C)CCN: ΔH 67.2 kJ/mol
  broken: C-C in CC(C)CC(N)CCO 353.7, O-H in water, O 496.4
  formed: C-O in ethylene glycol, OCCO 400.5, C-H in CC(C)CCN 382.4

C=COCOC(C)=O + chlorine, ClCl → C=COCCl + CC(=O)OCl: ΔH 73.4 kJ/mol
  broken: C-O in C=COCOC(C)=O 374.3, Cl-Cl in chlorine, ClCl 242.0
  formed: C-Cl in C=COCCl 346.2, O-Cl in CC(=O)OCl 196.7

NCCOC=CS + hydrogen sulfide, S → SC=CS + ethanolamine, NCCO: ΔH -11.8 kJ/mol
  broken: C-O in NCCOC=CS 419.9, S-H in hydrogen sulfide, S 380.5
  formed: C-S in SC=CS 366.3, O-H in ethanolamine, NCCO 445.9

OC=Cc1ccncc1 + chlorine, ClCl → Clc1ccncc1 + OC=CCl: ΔH -78.4 kJ/mol
  broken: C-C in OC=Cc1ccncc1 490.3, Cl-Cl in chlorine, ClCl 242.0
  formed: C-Cl in Clc1ccncc1 401.6, C-Cl in OC=CCl 409.1